# Computed reaction energies (gas phase, 298.15 K, ±1.8 to 5 kJ/mol)

reaction: reaction enthalpy (kJ/mol) | Gibbs energy of reaction (kJ/mol)
CP(C)C(=O)C(=O)c1ccncc1 + nitric acid, O[N+](=O)[O-] -> CP(C)C(=O)C(=O)c1ccncc1[N+](=O)[O-] + water, O: -113 | -105
CP(C)C(=O)C(=O)c1ccncc1 + hydrogen, [H][H] -> CP(C)C(=O)C(O)c1ccncc1: -85 | -47
CP(C)C(=O)C(=O)c1ccncc1 + nitric acid, O[N+](=O)[O-] -> CP(C)C(=O)C(=O)c1ccnc([N+](=O)[O-])c1 + water, O: -115 | -108
CP(C)C(=O)C(=O)c1ccncc1 + hydrogen, [H][H] -> CP(C)C(O)C(=O)c1ccncc1: -96 | -57
CP(C)C(=O)C(=O)c1ccncc1 + hydroxylamine, NO -> CP(C)C(=NO)C(=O)c1ccncc1 + water, O: -58 | -49
CP(C)C(=O)C(=O)c1ccncc1 + hydrogen cyanide, C#N -> CP(C)C(=O)C(O)(C#N)c1ccncc1: -53 | -3
CP(C)C(=O)C(=O)c1ccncc1 + chlorine, ClCl -> CP(C)C(=O)C(=O)c1ccnc(Cl)c1 + hydrogen chloride, Cl: -126 | -123
CP(C)C(=O)C(=O)c1ccncc1 + chlorine, ClCl -> CP(C)C(=O)C(=O)c1ccncc1Cl + hydrogen chloride, Cl: -111 | -108
CC(=N)C1CO1 + chlorine, ClCl -> CC(=N)C1OC1Cl + hydrogen chloride, Cl: -126 | -124
CC(=N)C1CO1 + water, O -> CC(=N)C(O)CO: -107 | -60
CC(=N)C1CO1 + methane, C -> ethane, CC + N=CC1CO1: 36 | 33
CC(=N)C1CO1 + hydrogen, [H][H] -> CC(N)C1CO1: -88 | -50
CC(=N)C1CO1 + chlorine, ClCl -> N=C(CCl)C1CO1 + hydrogen chloride, Cl: -109 | -108
CC(=O)Oc1cc(F)cc(S(C)(=O)=O)c1 + chlorine, ClCl -> CC(=O)Oc1cc(F)cc(S(C)(=O)=O)c1Cl + hydrogen chloride, Cl: -100 | -96
CC(=O)Oc1cc(F)cc(S(C)(=O)=O)c1 + chlorine, ClCl -> CS(=O)(=O)c1cc(F)cc(OC(=O)CCl)c1 + hydrogen chloride, Cl: -92 | -88
CC(=O)Oc1cc(F)cc(S(C)(=O)=O)c1 + chlorine, ClCl -> CC(=O)Oc1cc(F)cc(S(=O)(=O)CCl)c1 + hydrogen chloride, Cl: -96 | -92
CC(=O)Oc1cc(F)cc(S(C)(=O)=O)c1 + chlorine, ClCl -> CC(=O)Oc1cc(S(C)(=O)=O)cc(F)c1Cl + hydrogen chloride, Cl: -105 | -103
CC(=O)Oc1cc(F)cc(S(C)(=O)=O)c1 + methane, C -> ethane, CC + CS(=O)(=O)c1cc(F)cc(OC=O)c1: 45 | 44
CC(=O)Oc1cc(F)cc(S(C)(=O)=O)c1 + nitric acid, O[N+](=O)[O-] -> CC(=O)Oc1cc(F)cc(S(C)(=O)=O)c1[N+](=O)[O-] + water, O: -83 | -74
CC(=O)Oc1cc(F)cc(S(C)(=O)=O)c1 + water, O -> acetic acid, CC(=O)O + CS(=O)(=O)c1cc(O)cc(F)c1: -11 | -16
CC(=O)Oc1cc(F)cc(S(C)(=O)=O)c1 + nitric acid, O[N+](=O)[O-] -> CC(=O)Oc1cc(S(C)(=O)=O)cc(F)c1[N+](=O)[O-] + water, O: -80 | -73
FC(F)(F)c1cccc2cc(S)[nH]c12 + chlorine, ClCl -> FC(F)(F)c1ccc(Cl)c2cc(S)[nH]c12 + hydrogen chloride, Cl: -124 | -122
FC(F)(F)c1cccc2cc(S)[nH]c12 + chlorine, ClCl -> FC(F)(F)c1c(Cl)ccc2cc(S)[nH]c12 + hydrogen chloride, Cl: -106 | -103
FC(F)(F)c1cccc2cc(S)[nH]c12 + nitric acid, O[N+](=O)[O-] -> O=[N+]([O-])c1c(S)[nH]c2c(C(F)(F)F)cccc12 + water, O: -130 | -121
FC(F)(F)c1cccc2cc(S)[nH]c12 + methane, C -> Cc1cccc2cc(S)[nH]c12 + fluoroform, FC(F)F: 23 | 14
FC(F)(F)c1cccc2cc(S)[nH]c12 + nitric acid, O[N+](=O)[O-] -> O=[N+]([O-])c1cc(C(F)(F)F)c2[nH]c(S)cc2c1 + water, O: -123 | -117
O=S(=O)(NC1CSCCCC2CCNC21)c1ccccc1 + chlorine, ClCl -> O=S(=O)(NC1CSCCCC2CCNC21)c1cccc(Cl)c1 + hydrogen chloride, Cl: -125 | -120
O=S(=O)(NC1CSCCCC2CCNC21)c1ccccc1 + chlorine, ClCl -> O=S(=O)(NC1CSC(Cl)CCC2CCNC21)c1ccccc1 + hydrogen chloride, Cl: -116 | -112
O=S(=O)(NC1CSCCCC2CCNC21)c1ccccc1 + hydrogen peroxide, OO -> O=S1CCCC2CCNC2C(NS(=O)(=O)c2ccccc2)C1 + water, O: -209 | -202
O=S(=O)(NC1CSCCCC2CCNC21)c1ccccc1 + nitric acid, O[N+](=O)[O-] -> O=[N+]([O-])c1ccc(S(=O)(=O)NC2CSCCCC3CCNC32)cc1 + water, O: -115 | -108
O=S(=O)(NC1CSCCCC2CCNC21)c1ccccc1 + chlorine, ClCl -> O=S(=O)(NC1CSCCCC2CCNC21Cl)c1ccccc1 + hydrogen chloride, Cl: -145 | -142
O=S(=O)(NC1CSCCCC2CCNC21)c1ccccc1 + nitric acid, O[N+](=O)[O-] -> O=[N+]([O-])c1ccccc1S(=O)(=O)NC1CSCCCC2CCNC21 + water, O: -91 | -83
O=S(=O)(NC1CSCCCC2CCNC21)c1ccccc1 + chlorine, ClCl -> O=S(=O)(NC1CSCCCC2CCNC21)c1ccc(Cl)cc1 + hydrogen chloride, Cl: -121 | -117
C=CCCC(O)(F)C#N + water, O -> N#CC(O)(F)CCCCO: -38 | 13
C=CCCC(O)(F)C#N + water, O -> C=CCCC(O)(F)C(N)=O: -105 | -56
C=CCCC(O)(F)C#N + hydrogen, [H][H] -> CCCCC(O)(F)C#N: -128 | -92
C=CCCC(O)(F)C#N + 1,3-butadiene, C=CC=C -> N#CC(O)(F)CCC1CC=CCC1: -167 | -103
C=CCCC(O)(F)C#N -> C=CCC=C(F)C#N + water, O: 70 | 22
C=CCCC(O)(F)C#N + water, O -> CC(O)CCC(O)(F)C#N: -61 | -7
C=CCCC(O)(F)C#N + hydrogen bromide, Br -> N#CC(O)(F)CCCCBr: -70 | -24
C=CCCC(O)(F)C#N + methane, C -> C=CCCC(O)F + acetonitrile, CC#N: -15 | -18
OCC(Br)B(O)O + methane, C -> CC(Br)B(O)O + methanol, CO: 34 | 23
OCC(Br)B(O)O -> OC=CB(O)O + hydrogen bromide, Br: 33 | -12
OCC(Br)B(O)O -> O=CC(Br)B(O)O + hydrogen, [H][H]: 86 | 47
OCC(Br)B(O)O + chlorine, ClCl -> OCC(Cl)(Br)B(O)O + hydrogen chloride, Cl: -104 | -103
OCC(Br)B(O)O + hydrogen chloride, Cl -> OCC(Cl)B(O)O + hydrogen bromide, Br: 13 | 13
OCC(Br)B(O)O + chlorine, ClCl -> OB(O)C(Br)C(O)Cl + hydrogen chloride, Cl: -121 | -119
OCC(Br)B(O)O + methane, C -> ethanol, CCO + OB(O)CBr: 26 | 13
OCC(Br)B(O)O + ammonia, N -> NC(CO)B(O)O + hydrogen bromide, Br: 29 | 29
Cc1ccc(C(CO)CC(=O)O)cc1 + chlorine, ClCl -> Cc1ccc(C(CC(=O)O)C(O)Cl)cc1 + hydrogen chloride, Cl: -142 | -138
Cc1ccc(C(CO)CC(=O)O)cc1 + chlorine, ClCl -> Cc1ccc(C(CO)CC(=O)O)cc1Cl + hydrogen chloride, Cl: -127 | -121
Cc1ccc(C(CO)CC(=O)O)cc1 + chlorine, ClCl -> Cc1ccc(C(Cl)(CO)CC(=O)O)cc1 + hydrogen chloride, Cl: -117 | -111
Cc1ccc(C(CO)CC(=O)O)cc1 + chlorine, ClCl -> Cc1ccc(C(CO)CC(=O)O)c(Cl)c1 + hydrogen chloride, Cl: -123 | -119
Cc1ccc(C(CO)CC(=O)O)cc1 + methylamine, CN -> CNC(=O)CC(CO)c1ccc(C)cc1 + water, O: -35 | -28
Cc1ccc(C(CO)CC(=O)O)cc1 + methane, C -> propionic acid, CCC(=O)O + Cc1ccc(CCO)cc1: 15 | 2
Cc1ccc(C(CO)CC(=O)O)cc1 + nitric acid, O[N+](=O)[O-] -> Cc1ccc(C(CO)CC(=O)O)cc1[N+](=O)[O-] + water, O: -117 | -106
Cc1ccc(C(CO)CC(=O)O)cc1 + methanol, CO -> COC(=O)CC(CO)c1ccc(C)cc1 + water, O: -20 | -12
CN(C)C(=O)CC=O + hydroxylamine, NO -> CN(C)C(=O)CC=NO + water, O: -56 | -48
CN(C)C(=O)CC=O + water, O -> dimethylamine, CNC + O=CCC(=O)O: 31 | 26
CN(C)C(=O)CC=O + hydrogen, [H][H] -> CN(C)C(=O)CCO: -89 | -49
CN(C)C(=O)CC=O + water, O -> CN(C)C(=O)CC(O)O: -47 | 4
CN(C)C(=O)CC=O + hydrogen cyanide, C#N -> CN(C)C(=O)CC(O)C#N: -72 | -23
CN(C)C(=O)CC=O + chlorine, ClCl -> CN(C)C(=O)C(Cl)C=O + hydrogen chloride, Cl: -105 | -102
CN(C)C(=O)CC=O + methanol, CO -> COC(O)CC(=O)N(C)C: -66 | -9
CN(C)C(=O)CC=O + hydrogen peroxide, OO -> CN(C)C(=O)CC(=O)O + water, O: -377 | -369
N#CCNC(=O)OCC1CC1 + chlorine, ClCl -> N#CC(Cl)NC(=O)OCC1CC1 + hydrogen chloride, Cl: -107 | -104
N#CCNC(=O)OCC1CC1 + methane, C -> methylcyclopropane, CC1CC1 + COC(=O)NCC#N: 25 | 14
N#CCNC(=O)OCC1CC1 + water, O -> N#CCNC(=O)O + hydroxymethylcyclopropane, OCC1CC1: 18 | 11
N#CCNC(=O)OCC1CC1 + water, O -> NC(=O)CNC(=O)OCC1CC1: -94 | -44
N#CCNC(=O)OCC1CC1 + chlorine, ClCl -> N#CCNC(=O)OC(Cl)C1CC1 + hydrogen chloride, Cl: -124 | -121
N#CCNC(=O)OCC1CC1 + methane, C -> hydrogen cyanide, C#N + CCNC(=O)OCC1CC1: 21 | 18
N#CCNC(=O)OCC1CC1 + hydrogen, [H][H] -> CC(C)COC(=O)NCC#N: -158 | -125
N#CCNC(=O)OCC1CC1 + water, O -> N#CCN + O=C(O)OCC1CC1: 24 | 19
CSc1cccc(C(C)(C)C)c1 + nitric acid, O[N+](=O)[O-] -> CSc1cc(C(C)(C)C)ccc1[N+](=O)[O-] + water, O: -123 | -112
CSc1cccc(C(C)(C)C)c1 + methane, C -> isobutane, CC(C)C + CSc1cccc(C)c1: 13 | 1
CSc1cccc(C(C)(C)C)c1 + chlorine, ClCl -> CSc1cccc(C(C)(C)CCl)c1 + hydrogen chloride, Cl: -120 | -117
CSc1cccc(C(C)(C)C)c1 + chlorine, ClCl -> CC(C)(C)c1cccc(SCCl)c1 + hydrogen chloride, Cl: -117 | -112
CSc1cccc(C(C)(C)C)c1 + chlorine, ClCl -> CSc1ccc(Cl)c(C(C)(C)C)c1 + hydrogen chloride, Cl: -112 | -108
CSc1cccc(C(C)(C)C)c1 + hydrogen peroxide, OO -> CS(=O)c1cccc(C(C)(C)C)c1 + water, O: -218 | -211
CSc1cccc(C(C)(C)C)c1 + chlorine, ClCl -> CSc1cc(C(C)(C)C)ccc1Cl + hydrogen chloride, Cl: -121 | -118
CSc1cccc(C(C)(C)C)c1 + nitric acid, O[N+](=O)[O-] -> CSc1cc([N+](=O)[O-])cc(C(C)(C)C)c1 + water, O: -135 | -128
C=CCCC(C=C)COC + bromine, BrBr -> C=CCCC(COC)C(Br)CBr: -121 | -70
C=CCCC(C=C)COC + bromine, BrBr -> C=CC(CCC(Br)CBr)COC: -131 | -79
C=CCCC(C=C)COC + hydrogen, [H][H] -> C=CCCC(CC)COC: -126 | -88
C=CCCC(C=C)COC + hydrogen bromide, Br -> C=CC(CCCCBr)COC: -72 | -23
C=CCCC(C=C)COC + 1,3-butadiene, C=CC=C -> C=CC(CCC1CC=CCC1)COC: -167 | -104
C=CCCC(C=C)COC + 1,3-butadiene, C=CC=C -> C=CCCC(COC)C1CC=CCC1: -159 | -97
C=CCCC(C=C)COC + methane, C -> C=CCCC(C)C=C + dimethyl ether, COC: 19 | 13
C=CCCC(C=C)COC + water, O -> C=CCCC(COC)C(C)O: -54 | -1